**Computed bond dissociation enthalpies (isolated molecules, 298.15 K, ±2 kJ/mol)**

CSC1CC(C(C)(C)C)C(=O)O1:

bond: radicals formed; bond dissociation enthalpy (kJ/mol)
C-S: C[S] + CC(C)(C)C1C[CH]OC1=O; 303.6
C-S: methyl radical, [CH3] + CC(C)(C)C1CC([S])OC1=O; 318.8
C-C: CSC1C[CH]C(=O)O1 + tert-butyl radical, C[C](C)C; 342.3
C-C: CSC1CC([C](C)C)C(=O)O1 + methyl radical, [CH3]; 363.2
C-H: CSC1C[C](C(C)(C)C)C(=O)O1 + hydrogen atom, [H]; 383.2
C-H: CS[C]1CC(C(C)(C)C)C(=O)O1 + hydrogen atom, [H]; 391.2
C-H: [CH2]SC1CC(C(C)(C)C)C(=O)O1 + hydrogen atom, [H]; 399.0
C-H: CSC1[CH]C(C(C)(C)C)C(=O)O1 + hydrogen atom, [H]; 411.1
C-H: [CH2]C(C)(C)C1CC(SC)OC1=O + hydrogen atom, [H]; 428.6

CSC1CC(C(C)(C)C)OC1=O:

C-S: C[S] + CC(C)(C)C1C[CH]C(=O)O1; 284.3
C-S: methyl radical, [CH3] + CC(C)(C)C1CC([S])C(=O)O1; 319.7
C-H: CS[C]1CC(C(C)(C)C)OC1=O + hydrogen atom, [H]; 355.5
C-C: CSC1C[CH]OC1=O + tert-butyl radical, C[C](C)C; 367.0
C-C: CSC1CC([C](C)C)OC1=O + methyl radical, [CH3]; 367.6
C-H: [CH2]SC1CC(C(C)(C)C)OC1=O + hydrogen atom, [H]; 397.9
C-H: CSC1C[C](C(C)(C)C)OC1=O + hydrogen atom, [H]; 404.1
C-H: CSC1[CH]C(C(C)(C)C)OC1=O + hydrogen atom, [H]; 411.4
C-H: [CH2]C(C)(C)C1CC(SC)C(=O)O1 + hydrogen atom, [H]; 431.8